Vibrations, calculated (gas phase, harmonic)

N#Cc1cccc(CN)n1, C7H7N3:

Harmonic vibrations (cm^-1): 49, 133, 141, 169, 245, 260, 385, 410, 446, 484, 555, 593, 638, 716, 749, 815, 859, 906, 937, 991, 1007, 1021, 1095, 1107, 1170, 1180, 1232, 1280, 1286, 1326, 1408, 1461, 1485, 1504, 1620, 1632, 1666, 2287, 3029, 3074, 3200, 3220, 3226, 3513, 3602
Zero-point energy: 348 kJ/mol
Entropy at 298.15 K (vibrations below 60 cm^-1 counted as 60): 388.8 J/(mol K)
Rotational constants (GHz): 3.012, 0.843, 0.667

C#CC/C=N\C(=O)COC(C)=O, C8H9NO3:

Harmonic vibrations (cm^-1): 22, 38, 65, 77, 90, 107, 131, 166, 236, 300, 317, 320, 394, 446, 479, 545, 601, 634, 648, 653, 665, 705, 803, 868, 900, 984, 1000, 1016, 1050, 1073, 1075, 1109, 1175, 1244, 1277, 1305, 1332, 1397, 1414, 1427, 1456, 1469, 1481, 1488, 1720, 1782, 1800, 2182, 3042, 3068, 3079, 3093, 3132, 3143, 3146, 3185, 3464
Zero-point energy: 418 kJ/mol
Entropy at 298.15 K (vibrations below 60 cm^-1 counted as 60): 478.9 J/(mol K)
Rotational constants (GHz): 1.568, 0.547, 0.454

O=C(O)CCSCc1ccc(C(F)(F)F)cc1, C11H11F3O2S:

Harmonic vibrations (cm^-1): 10, 26, 41, 47, 50, 81, 110, 126, 178, 198, 244, 287, 315, 332, 344, 408, 417, 427, 491, 512, 523, 584, 597, 613, 628, 644, 659, 684, 719, 767, 769, 794, 838, 856, 867, 895, 938, 972, 982, 998, 1039, 1063, 1090, 1124, 1157, 1175, 1178, 1204, 1206, 1210, 1235, 1249, 1278, 1322, 1328, 1339, 1352, 1358, 1435, 1448, 1461, 1466, 1475, 1559, 1629, 1667, 1809, 3038, 3069, 3071, 3112, 3127, 3144, 3183, 3194, 3209, 3212, 3769
Zero-point energy: 544 kJ/mol
Entropy at 298.15 K (vibrations below 60 cm^-1 counted as 60): 547.0 J/(mol K)
Rotational constants (GHz): 0.909, 0.175, 0.162

C=Cc1cccc([N+](=O)[O-])n1, C7H6N2O2:

Harmonic vibrations (cm^-1): 24, 92, 152, 161, 210, 286, 392, 434, 459, 498, 511, 605, 648, 678, 751, 779, 812, 844, 916, 933, 972, 1008, 1009, 1016, 1067, 1105, 1168, 1192, 1244, 1301, 1332, 1382, 1442, 1460, 1502, 1601, 1611, 1657, 1682, 3159, 3176, 3197, 3212, 3256, 3260
Zero-point energy: 324 kJ/mol
Entropy at 298.15 K (vibrations below 60 cm^-1 counted as 60): 396.6 J/(mol K)
Rotational constants (GHz): 1.903, 0.894, 0.608

CC(C)(CCSc1ccccc1)OB(O)c1ccncc1, C16H20BNO2S:

Harmonic vibrations (cm^-1): 6, 22, 28, 42, 52, 61, 93, 122, 136, 164, 183, 210, 225, 240, 252, 263, 292, 306, 354, 365, 375, 384, 409, 419, 429, 453, 467, 479, 518, 546, 622, 624, 655, 677, 701, 705, 714, 744, 749, 761, 780, 808, 826, 850, 891, 899, 912, 932, 948, 984, 985, 998, 1003, 1007, 1008, 1014, 1031, 1046, 1051, 1074, 1093, 1104, 1110, 1118, 1131, 1150, 1172, 1206, 1216, 1237, 1244, 1247, 1274, 1285, 1309, 1334, 1342, 1349, 1357, 1382, 1409, 1425, 1431, 1456, 1471, 1478, 1482, 1492, 1494, 1505, 1517, 1518, 1529, 1589, 1620, 1635, 1645, 3042, 3046, 3050, 3067, 3091, 3118, 3120, 3127, 3130, 3152, 3163, 3171, 3174, 3178, 3178, 3192, 3200, 3207, 3226, 3876
Zero-point energy: 884 kJ/mol
Entropy at 298.15 K (vibrations below 60 cm^-1 counted as 60): 617.2 J/(mol K)
Rotational constants (GHz): 0.300, 0.257, 0.162

C=CCCN(C)C(=O)Cc1ccc(N)cc1, C13H18N2O:

Harmonic vibrations (cm^-1): 13, 37, 45, 71, 82, 95, 107, 141, 165, 193, 246, 267, 270, 318, 349, 396, 399, 417, 428, 440, 463, 514, 522, 592, 644, 646, 654, 701, 715, 758, 817, 830, 839, 856, 867, 916, 933, 945, 963, 970, 979, 1009, 1024, 1035, 1065, 1094, 1114, 1141, 1144, 1154, 1200, 1215, 1229, 1245, 1271, 1302, 1307, 1318, 1325, 1344, 1360, 1367, 1401, 1446, 1458, 1471, 1475, 1482, 1489, 1494, 1503, 1535, 1559, 1633, 1657, 1675, 1696, 1708, 3026, 3029, 3044, 3062, 3071, 3097, 3114, 3138, 3139, 3154, 3156, 3161, 3166, 3179, 3186, 3231, 3562, 3663
Zero-point energy: 764 kJ/mol
Entropy at 298.15 K (vibrations below 60 cm^-1 counted as 60): 541.3 J/(mol K)
Rotational constants (GHz): 0.853, 0.355, 0.308